**Conformers, calculated (isolated molecules, atoms numbered as in the SMILES, hydrogens last, ±0.4 kJ/mol)**

Fc1ccc(COCc2ccccc2)cc1:

| conformer | shape | relative energy (kJ/mol) |
| --- | --- | --- |
| 1 | C4-C5-C6-O7 54°; C5-C6-O7-C8 61°; C6-O7-C8-C9 61°; O7-C8-C9-C10 51° | 0.0 |
| 2 | C4-C5-C6-O7 -43°; C5-C6-O7-C8 -179°; C6-O7-C8-C9 69°; O7-C8-C9-C10 44° | 4.9 |
| 3 | C4-C5-C6-O7 61°; C5-C6-O7-C8 89°; C6-O7-C8-C9 -66°; O7-C8-C9-C10 127° | 5.0 |
| 4 | C4-C5-C6-O7 147°; C5-C6-O7-C8 177°; C6-O7-C8-C9 178°; O7-C8-C9-C10 -33° | 7.8 |
| 5 | C4-C5-C6-O7 -155°; C5-C6-O7-C8 -178°; C6-O7-C8-C9 -179°; O7-C8-C9-C10 67° | 8.3 |

CCOCc1nnnn1[C@@H](N)Cl:

| conformer | shape | relative energy (kJ/mol) |
| --- | --- | --- |
| 1 | C1-C2-O3-C4 -180°; C2-O3-C4-C5 -175°; O3-C4-C5-N6 -132°; N8-N9-C10-N11 108°; N9-C10-N11-H21 -174°; hydrogen bond N11-H···O3 2.06 Å | 0.0 |
| 2 | C1-C2-O3-C4 -77°; C2-O3-C4-C5 -69°; O3-C4-C5-N6 133°; N8-N9-C10-N11 151°; N9-C10-N11-H21 -166°; hydrogen bond N11-H···O3 2.04 Å | 1.8 |
| 3 | C1-C2-O3-C4 64°; C2-O3-C4-C5 -91°; O3-C4-C5-N6 133°; N8-N9-C10-N11 153°; N9-C10-N11-H21 -166°; hydrogen bond N11-H···O3 2.02 Å | 4.1 |
| 4 | C1-C2-O3-C4 70°; C2-O3-C4-C5 174°; O3-C4-C5-N6 -130°; N8-N9-C10-N11 110°; N9-C10-N11-H21 61°; hydrogen bond N11-H···O3 2.04 Å | 5.3 |
| 5 | C1-C2-O3-C4 -179°; C2-O3-C4-C5 176°; O3-C4-C5-N6 -140°; N8-N9-C10-N11 -49°; N9-C10-N11-H21 55° | 7.9 |

CO[C@@H]1C[C@@H](Br)OC1=O:

| conformer | shape | relative energy (kJ/mol) |
| --- | --- | --- |
| 1 | C1-O2-C3-C4 -166° | 0.0 |
| 2 | C1-O2-C3-C4 -178° | 6.4 |
| 3 | C1-O2-C3-C4 -77° | 8.2 |
| 4 | C1-O2-C3-C4 63° | 8.8 |
| 5 | C1-O2-C3-C4 -84° | 16.7 |

CO[C@@H]1C[C@H](Br)OC1=O:

| conformer | shape | relative energy (kJ/mol) |
| --- | --- | --- |
| 1 | C1-O2-C3-C4 -175° | 0.0 |
| 2 | C1-O2-C3-C4 -168° | 2.5 |
| 3 | C1-O2-C3-C4 -80° | 8.2 |
| 4 | C1-O2-C3-C4 64° | 9.2 |
| 5 | C1-O2-C3-C4 -75° | 10.5 |

CC(=O)Nc1cc(OC(=O)[C@@H]2CCCOC2)cnn1:

| conformer | shape | relative energy (kJ/mol) |
| --- | --- | --- |
| 1 | C1-C2-N4-C5 -179°; C2-N4-C5-C6 -1°; C6-C7-O8-C9 129°; C7-O8-C9-O10 -4°; O8-C9-C11-C12 -70°; C9 on C11 equatorial | 0.0 |
| 2 | C1-C2-N4-C5 178°; C2-N4-C5-C6 0°; C6-C7-O8-C9 133°; C7-O8-C9-O10 -3°; O8-C9-C11-C12 -64°; C9 on C11 equatorial | 0.1 |
| 3 | C1-C2-N4-C5 180°; C2-N4-C5-C6 1°; C6-C7-O8-C9 -130°; C7-O8-C9-O10 0°; O8-C9-C11-C12 -81°; C9 on C11 equatorial | 0.2 |
| 4 | C1-C2-N4-C5 -178°; C2-N4-C5-C6 0°; C6-C7-O8-C9 -126°; C7-O8-C9-O10 2°; O8-C9-C11-C12 71°; C9 on C11 equatorial | 3.2 |
| 5 | C1-C2-N4-C5 178°; C2-N4-C5-C6 0°; C6-C7-O8-C9 -132°; C7-O8-C9-O10 2°; O8-C9-C11-C12 55°; C9 on C11 equatorial | 3.2 |

CN(C)c1c(C(=O)n2ccnn2)ccc2c1CCC[C@@H]2C#N:

| conformer | shape | relative energy (kJ/mol) |
| --- | --- | --- |
| 1 | C1-N2-C4-C5 -126°; C4-C5-C6-O7 -113°; C5-C6-N8-C9 -174° | 0.0 |
| 2 | C1-N2-C4-C5 114°; C4-C5-C6-O7 105°; C5-C6-N8-C9 176° | 3.4 |
| 3 | C1-N2-C4-C5 107°; C4-C5-C6-O7 -46°; C5-C6-N8-C9 169° | 4.3 |
| 4 | C1-N2-C4-C5 122°; C4-C5-C6-O7 110°; C5-C6-N8-C9 176° | 6.3 |